Calculated enthalpies of isomers (isolated molecules, 298.15 K)

C11H16N4 (±3 kJ/mol):

isomer: enthalpy above the lowest of these (kJ/mol)
- c1ncc2c(n1)NC[C@H]1CCNC[C@@H]1C2: 0.0
- CN(c1cnncn1)[C@H]1CCC[C@@H]2C[C@@H]21: 210.2
- C#C[C@]1(C(C)C)C[C@@H]1NCc1nc[nH]n1: 289.2
- CN(C)C1(/C=N/c2ccnnc2)CCC1: 294.9
- CC(C)c1cc(/N=N/C2CCC2)cnn1: 308.1

C13H13N (±3 kJ/mol):

- N#Cc1ccc([C@@H]2[C@H]3CCC[C@H]32)cc1: 0.0
- C=C(/C=C/c1ccc(C)cc1)CC#N: 14.5
- C=C(C)[C@H]1C[C@@H]1c1ccc(C#N)cc1: 56.4
- N#CC[C@H]1C[C@H]1/C=C/c1ccccc1: 66.8
- C=CC[C@H]1C[C@@H]1c1ccc(C#N)cc1: 70.3
- N#CC/C=C/[C@H]1C[C@H]1c1ccccc1: 75.0
- CC(C)C#CCc1ccc(C#N)cc1: 84.4
- N#Cc1ccc([C@H]2C[C@@H]2C2CC2)cc1: 103.5

C5H8O3S (±1.7 kJ/mol):

- CS(=O)(=O)C1=C[C@H](O)C1: 0.0
- COC1=C[C@H]1S(C)(=O)=O: 112.5

C13H21NO (±3 kJ/mol):

- Cc1ccc([C@](N)(O)CC(C)(C)C)cc1: 0.0
- C[C@H](CC(C)(C)C)c1ncccc1CO: 37.7
- N#C[C@H]1CC[C@H]2C[C@H](CCO)CCC[C@@H]21: 54.8
- CC(C)(C)C[C@H](CN)Oc1ccccc1: 58.7
- CC(C)(C)[C@H](CN)COc1ccccc1: 72.4
- C=C[C@H]1CC[C@H](NC(C)=O)C[C@@H]1C1CC1: 97.2
- O=C(C[C@]12CCC[C@H]1CC2)[C@@H]1CCCN1: 118.7
- C#C[C@H]1COC[C@H]2[C@H]1CCCCC[C@H]2N: 255.8

C4H9ClNP (±0.7 kJ/mol):

- CP(C)C/N=C\Cl: 0.0
- CP(C)C/N=C/Cl: 10.7

C10H8F4N2 (±3 kJ/mol):

- N#C[C@](N)(CF)c1ccc(C(F)(F)F)cc1: 0.0
- Cc1c2c(C(F)F)ccnc2cn1C(F)F: 31.0

C7H14O4 (±0.9 kJ/mol):

- CCC[C@H](O)[C@@H](O)OC(C)=O: 0.0
- CCC[C@H](O)[C@H](O)OC(C)=O: 9.7

C19H20F3NO (±4 kJ/mol):

- C=C[C@H]1N[C@@H](C(F)(F)F)OC[C@@H]1CCc1cccc2ccccc12: 0.0
- FC(F)(F)O[C@H](CCC1CC1)c1cccnc1Cc1ccccc1: 7.4